Relaxed molecules, computed positions (Å). Atoms in the order of the SMILES, hydrogens last

## N[C@@](O)(CCc1ccccc1)[C@H]1CO1

Angles: N1–C2–O3 109°, N1–C2–C4 108°, N1–C2–C12 106°, O3–C2–C4 112°, O3–C2–C12 110°, C4–C2–C12 111°, C2–C4–C5 116°, C4–C5–C6 115°, C5–C6–C7 120°, C5–C6–C11 121°, C7–C6–C11 119°, C6–C7–C8 121°, C7–C8–C9 120°, C8–C9–C10 120°, C9–C10–C11 120°, C6–C11–C10 121°, C2–C12–C13 121°, C2–C12–O14 116°, C13–C12–O14 60°, C12–C13–O14 59°, C12–O14–C13 61°

atom x y z
N1 -1.607 -1.169 2.488
C2 -1.166 -0.596 1.244
O3 -0.287 0.486 1.519
C4 -0.478 -1.693 0.430
C5 -0.069 -1.320 -1.001
C6 1.046 -0.309 -1.096
C7 2.331 -0.632 -0.655
C8 3.361 0.295 -0.718
C9 3.123 1.569 -1.228
C10 1.853 1.901 -1.679
C11 0.821 0.965 -1.615
C12 -2.411 -0.095 0.536
C13 -2.916 1.255 0.766
O14 -2.215 0.925 -0.442
H15 -0.814 -1.568 2.975
H16 -1.977 -0.434 3.078
H17 0.016 0.857 0.682
H18 0.402 -2.011 0.994
H19 -1.163 -2.541 0.390
H20 -0.937 -0.954 -1.549
H21 0.252 -2.239 -1.497
H22 2.524 -1.621 -0.256
H23 4.349 0.028 -0.371
H24 3.923 2.294 -1.274
H25 1.659 2.885 -2.080
H26 -0.172 1.230 -1.954
H27 -3.111 -0.871 0.246
H28 -3.971 1.457 0.632
H29 -2.368 1.906 1.433

## C/C=C\CF

Angles: C1–C2–C3 128°, C2–C3–C4 126°, C3–C4–F5 110°

atom x y z
C1 0.919 -0.902 -1.009
C2 -0.016 -1.024 0.152
C3 -0.658 -0.041 0.788
C4 -0.593 1.409 0.461
F5 -0.206 2.125 1.594
H6 1.153 0.130 -1.259
H7 1.854 -1.419 -0.795
H8 0.492 -1.374 -1.895
H9 -0.190 -2.035 0.503
H10 -1.306 -0.293 1.618
H11 0.123 1.633 -0.326
H12 -1.572 1.791 0.170